**Reaction energies (calculated, gas phase, 298.15 K, ±0.5 to 1.2 kcal/mol)**

reaction: type, ΔH (kcal/mol), Gibbs energy of reaction (kcal/mol)
- CC(C)C1CC(C(=O)Nc2ccncc2)C(C)CS1 + O (water) -> CC(C)C1CC(C(=O)O)C(C)CS1 + Nc1ccncc1: hydrolysis of the C(=O)-N bond, 1.3, -0.9
- CC(C)C1CC(C(=O)Nc2ccncc2)C(C)CS1 + OO (hydrogen peroxide) -> CC(C)C1CC(C(=O)Nc2ccncc2)C(C)CS1=O + O (water): oxidation of the sulfur atom with hydrogen peroxide, -52.5, -50.9
- CC(C)C1CC(C(=O)Nc2ccncc2)C(C)CS1 + ClCl (chlorine) -> CC(C)C1CC(C(=O)Nc2ccnc(Cl)c2)C(C)CS1 + Cl (hydrogen chloride): chlorination of the aromatic ring, -29.9, -29.2
- CC(C)C1CC(C(=O)Nc2ccncc2)C(C)CS1 + O[N+](=O)[O-] (nitric acid) -> CC(C)C1CC(C(=O)Nc2ccncc2[N+](=O)[O-])C(C)CS1 + O (water): nitration of the aromatic ring with nitric acid, -27.8, -25.3
- CC(C)C1CC(C(F)(F)F)c2nccnc21 + ClCl (chlorine) -> CC(C)C1CC(Cl)(C(F)(F)F)c2nccnc21 + Cl (hydrogen chloride): chlorination of a saturated carbon, -25.7, -24.8
- CC(C)C1CC(C(F)(F)F)c2nccnc21 + C (methane) -> CC (ethane) + CCC1CC(C(F)(F)F)c2nccnc21: exchange of groups with methane, 3.7, 2.6
- CC(C)C1CC(C(F)(F)F)c2nccnc21 + ClCl (chlorine) -> CC(C)C1CC(C(F)(F)F)c2ncc(Cl)nc21 + Cl (hydrogen chloride): chlorination of the aromatic ring, -29.8, -29.3
- CC(C)C1CC(C(F)(F)F)c2nccnc21 + O[N+](=O)[O-] (nitric acid) -> CC(C)C1CC(C(F)(F)F)c2nc([N+](=O)[O-])cnc21 + O (water): nitration of the aromatic ring with nitric acid, -26.2, -24.8
- CC(C)C1CC(CCc2nccc3cnncc23)C1C + O[N+](=O)[O-] (nitric acid) -> CC(C)C1CC(CCc2nccc3c([N+](=O)[O-])nncc23)C1C + O (water): nitration of the aromatic ring with nitric acid, -23.9, -22.3
- CC(C)C1CC(CCc2nccc3cnncc23)C1C + ClCl (chlorine) -> CC(CCl)C1CC(CCc2nccc3cnncc23)C1C + Cl (hydrogen chloride): chlorination of a saturated carbon, -28.7, -28.0
- CC(C)C1CC(CCc2nccc3cnncc23)C1C + [H][H] (hydrogen) -> CC(C)C(C)C(C)CCCc1nccc2cnncc12: opening of the four-membered ring with hydrogen, -26.1, -18.5
- CC(C)C1CC(CCc2nccc3cnncc23)C1C + ClCl (chlorine) -> CC(C)C1CC(CCc2nccc3c(Cl)nncc23)C1C + Cl (hydrogen chloride): chlorination of the aromatic ring, -29.6, -28.8
- CC(C)C1CC1C + [H][H] (hydrogen) -> CCCCC(C)C: opening of the three-membered ring with hydrogen, -33.4, -25.8
- CC(C)C1CC1C + C (methane) -> CC1CC1C + CCC (propane): exchange of groups with methane, 5.0, 3.7
- CC(C)C1CC1C + [H][H] (hydrogen) -> CCC(C)C(C)C: opening of the three-membered ring with hydrogen, -33.0, -24.8
- CC(C)C1CC1C + ClCl (chlorine) -> CC1CC1C(C)(C)Cl + Cl (hydrogen chloride): chlorination of a saturated carbon, -33.1, -32.0
- CC(C)C1CC1Oc1ccc2c(c1)CC2 + ClCl (chlorine) -> CC(C)C1CC1Oc1cc2c(cc1Cl)CC2 + Cl (hydrogen chloride): chlorination of the aromatic ring, -27.7, -27.1
- CC(C)C1CC1Oc1ccc2c(c1)CC2 + [H][H] (hydrogen) -> CC(C)C(C)COc1ccc2c(c1)CC2: opening of the three-membered ring with hydrogen, -34.8, -26.5
- CC(C)C1CC1Oc1ccc2c(c1)CC2 + ClCl (chlorine) -> CC(C)(Cl)C1CC1Oc1ccc2c(c1)CC2 + Cl (hydrogen chloride): chlorination of a saturated carbon, -33.0, -31.7
- CC(C)C1CC1Oc1ccc2c(c1)CC2 + [H][H] (hydrogen) -> CC(C)CCCOc1ccc2c(c1)CC2: opening of the three-membered ring with hydrogen, -34.3, -26.1